# Bond dissociation enthalpy by substituent (computed, isolated molecules, 298.15 K, machine-learned potential, ±0.5 kcal/mol)

substituent: molecule | product | bond dissociation enthalpy (kcal/mol)
- dimethylamino: CN(C)COC(=O)NCCl | CN(C)COC([NH])=O + [CH2]Cl | 94.7
- amino: NCOC(=O)NCCl | [NH]C(=O)OCN + [CH2]Cl | 94.8
- methylthio: CSCOC(=O)NCCl | CSCOC([NH])=O + [CH2]Cl | 94.9
- trifluoromethyl: O=C(NCCl)OCC(F)(F)F | [NH]C(=O)OCC(F)(F)F + [CH2]Cl | 95.1
- tert-butyl: CC(C)(C)COC(=O)NCCl | CC(C)(C)COC([NH])=O + [CH2]Cl | 95.3
- aminomethyl: NCCOC(=O)NCCl | [NH]C(=O)OCCN + [CH2]Cl | 95.3
- benzyl: O=C(NCCl)OCCc1ccccc1 | [NH]C(=O)OCCc1ccccc1 + [CH2]Cl | 95.3
- ethyl: CCCOC(=O)NCCl | CCCOC([NH])=O + [CH2]Cl | 95.4
- isopropyl: CC(C)COC(=O)NCCl | CC(C)COC([NH])=O + [CH2]Cl | 95.4
- methyl: CCOC(=O)NCCl | CCOC([NH])=O + [CH2]Cl | 95.5
- H: COC(=O)NCCl | COC([NH])=O + [CH2]Cl | 95.5
- acetyl: CC(=O)COC(=O)NCCl | CC(=O)COC([NH])=O + [CH2]Cl | 95.6
- phenyl: O=C(NCCl)OCc1ccccc1 | [NH]C(=O)OCc1ccccc1 + [CH2]Cl | 95.7
- carbamoyl: NC(=O)COC(=O)NCCl | [NH]C(=O)OCC(N)=O + [CH2]Cl | 95.7
- formyl: O=CCOC(=O)NCCl | [NH]C(=O)OCC=O + [CH2]Cl | 95.7
- methoxycarbonyl: COC(=O)COC(=O)NCCl | COC(=O)COC([NH])=O + [CH2]Cl | 95.7
- hydroxymethyl: O=C(NCCl)OCCO | [NH]C(=O)OCCO + [CH2]Cl | 95.7
- vinyl: C=CCOC(=O)NCCl | C=CCOC([NH])=O + [CH2]Cl | 95.8
- carboxy: O=C(O)COC(=O)NCCl | [NH]C(=O)OCC(=O)O + [CH2]Cl | 95.8
- cyclopropyl: O=C(NCCl)OCC1CC1 | [NH]C(=O)OCC1CC1 + [CH2]Cl | 95.8
- ethynyl: C#CCOC(=O)NCCl | C#CCOC([NH])=O + [CH2]Cl | 95.8
- mercapto: O=C(NCCl)OCS | [NH]C(=O)OCS + [CH2]Cl | 96.0
- chloro: O=C(NCCl)OCCl | [NH]C(=O)OCCl + [CH2]Cl | 96.3
- cyano: N#CCOC(=O)NCCl | N#CCOC([NH])=O + [CH2]Cl | 96.3
- acetamido: CC(=O)NCOC(=O)NCCl | CC(=O)NCOC([NH])=O + [CH2]Cl | 96.3
- hydroxy: O=C(NCCl)OCO | [NH]C(=O)OCO + [CH2]Cl | 96.4
- fluoro: O=C(NCCl)OCF | [NH]C(=O)OCF + [CH2]Cl | 96.4
- methoxy: COCOC(=O)NCCl | COCOC([NH])=O + [CH2]Cl | 96.5
- acetoxy: CC(=O)OCOC(=O)NCCl | CC(=O)OCOC([NH])=O + [CH2]Cl | 96.6
- nitro: O=C(NCCl)OC[N+](=O)[O-] | [NH]C(=O)OC[N+](=O)[O-] + [CH2]Cl | 96.6
- bromo: O=C(NCCl)OCBr | [NH]C(=O)OCBr + [CH2]Cl | 96.6
- methylsulfonyl: CS(=O)(=O)COC(=O)NCCl | CS(=O)(=O)COC([NH])=O + [CH2]Cl | 96.9

- 2-furyl: O=[N+]([O-])COCc1ccco1 | [O]C[N+](=O)[O-] + [CH2]c1ccco1 | 71.4
- vinyl: C=CCOC[N+](=O)[O-] | [CH2]C=C + [O]C[N+](=O)[O-] | 72.8
- ethynyl: C#CCOC[N+](=O)[O-] | C#C[CH2] + [O]C[N+](=O)[O-] | 73.8
- cyano: N#CCOC[N+](=O)[O-] | [CH2]C#N + [O]C[N+](=O)[O-] | 75.1
- phenyl: O=[N+]([O-])COCc1ccccc1 | [O]C[N+](=O)[O-] + [CH2]c1ccccc1 | 75.3
- formyl: O=CCOC[N+](=O)[O-] | [CH2]C=O + [O]C[N+](=O)[O-] | 77.9
- acetyl: CC(=O)COC[N+](=O)[O-] | [CH2]C(C)=O + [O]C[N+](=O)[O-] | 80.0
- carboxy: O=C(O)COC[N+](=O)[O-] | [CH2]C(=O)O + [O]C[N+](=O)[O-] | 80.9
- methylthio: CSCOC[N+](=O)[O-] | [CH2]SC + [O]C[N+](=O)[O-] | 81.1
- methoxycarbonyl: COC(=O)COC[N+](=O)[O-] | [CH2]C(=O)OC + [O]C[N+](=O)[O-] | 81.4
- mercapto: O=[N+]([O-])COCS | [O]C[N+](=O)[O-] + [CH2]S | 81.7
- H: COC[N+](=O)[O-] | [CH3] + [O]C[N+](=O)[O-] | 83.4
- carbamoyl: NC(=O)COC[N+](=O)[O-] | [CH2]C(N)=O + [O]C[N+](=O)[O-] | 83.4
- dimethylamino: CN(C)COC[N+](=O)[O-] | [CH2]N(C)C + [O]C[N+](=O)[O-] | 83.9
- methylsulfonyl: CS(=O)(=O)COC[N+](=O)[O-] | [CH2]S(C)(=O)=O + [O]C[N+](=O)[O-] | 85.0
- cyclopropyl: O=[N+]([O-])COCC1CC1 | [O]C[N+](=O)[O-] + [CH2]C1CC1 | 85.3
- acetamido: CC(=O)NCOC[N+](=O)[O-] | [CH2]NC(C)=O + [O]C[N+](=O)[O-] | 85.6
- trifluoromethyl: O=[N+]([O-])COCC(F)(F)F | [O]C[N+](=O)[O-] + [CH2]C(F)(F)F | 85.8
- nitro: O=[N+]([O-])COC[N+](=O)[O-] | [CH2][N+](=O)[O-] + [O]C[N+](=O)[O-] | 85.9
- amino: NCOC[N+](=O)[O-] | [CH2]N + [O]C[N+](=O)[O-] | 86.2
- chloro: O=[N+]([O-])COCCl | [O]C[N+](=O)[O-] + [CH2]Cl | 86.2
- bromo: O=[N+]([O-])COCBr | [O]C[N+](=O)[O-] + [CH2]Br | 86.8
- methyl: CCOC[N+](=O)[O-] | [CH2]C + [O]C[N+](=O)[O-] | 88.1
- ethyl: CCCOC[N+](=O)[O-] | [CH2]CC + [O]C[N+](=O)[O-] | 88.4
- isopropyl: CC(C)COC[N+](=O)[O-] | [CH2]C(C)C + [O]C[N+](=O)[O-] | 88.8
- hydroxymethyl: O=[N+]([O-])COCCO | [O]C[N+](=O)[O-] + [CH2]CO | 88.9
- benzyl: O=[N+]([O-])COCCc1ccccc1 | [O]C[N+](=O)[O-] + [CH2]Cc1ccccc1 | 88.9
- aminomethyl: NCCOC[N+](=O)[O-] | [CH2]CN + [O]C[N+](=O)[O-] | 89.2
- tert-butyl: CC(C)(C)COC[N+](=O)[O-] | [CH2]C(C)(C)C + [O]C[N+](=O)[O-] | 89.4
- methoxy: COCOC[N+](=O)[O-] | [CH2]OC + [O]C[N+](=O)[O-] | 90.4
- acetoxy: CC(=O)OCOC[N+](=O)[O-] | [CH2]OC(C)=O + [O]C[N+](=O)[O-] | 91.0
- hydroxy: O=[N+]([O-])COCO | [O]C[N+](=O)[O-] + [CH2]O | 91.3
- fluoro: O=[N+]([O-])COCF | [O]C[N+](=O)[O-] + [CH2]F | 94.1

- H: CCN(C)C(C)=O | C[CH]N(C)C(C)=O + [H] | 92.3
- methyl: CCC(=O)N(C)CC | C[CH]N(C)C(=O)CC + [H] | 92.4
- cyclopropyl: CCN(C)C(=O)CC1CC1 | C[CH]N(C)C(=O)CC1CC1 + [H] | 92.4
- ethyl: CCCC(=O)N(C)CC | C[CH]N(C)C(=O)CCC + [H] | 92.4
- isopropyl: CCN(C)C(=O)CC(C)C | C[CH]N(C)C(=O)CC(C)C + [H] | 92.5
- amino: CCN(C)C(=O)CN | C[CH]N(C)C(=O)CN + [H] | 92.6
- hydroxymethyl: CCN(C)C(=O)CCO | C[CH]N(C)C(=O)CCO + [H] | 92.8
- vinyl: C=CCC(=O)N(C)CC | C=CCC(=O)N(C)[CH]C + [H] | 92.8
- acetamido: CCN(C)C(=O)CNC(C)=O | C[CH]N(C)C(=O)CNC(C)=O + [H] | 93.1
- acetoxy: CCN(C)C(=O)COC(C)=O | C[CH]N(C)C(=O)COC(C)=O + [H] | 93.1
- 2-hydroxyethyl: CCN(C)C(=O)CCCO | C[CH]N(C)C(=O)CCCO + [H] | 93.1
- bromo: CCN(C)C(=O)CBr | C[CH]N(C)C(=O)CBr + [H] | 93.2
- mercapto: CCN(C)C(=O)CS | C[CH]N(C)C(=O)CS + [H] | 93.2
- ethynyl: C#CCC(=O)N(C)CC | C#CCC(=O)N(C)[CH]C + [H] | 93.2
- tert-butyl: CCN(C)C(=O)CC(C)(C)C | C[CH]N(C)C(=O)CC(C)(C)C + [H] | 93.3
- methylthio: CCN(C)C(=O)CSC | C[CH]N(C)C(=O)CSC + [H] | 93.3
- chloro: CCN(C)C(=O)CCl | C[CH]N(C)C(=O)CCl + [H] | 93.3
- aminomethyl: CCN(C)C(=O)CCN | C[CH]N(C)C(=O)CCN + [H] | 93.3
- methoxycarbonyl: CCN(C)C(=O)CC(=O)OC | C[CH]N(C)C(=O)CC(=O)OC + [H] | 93.3
- trifluoromethyl: CCN(C)C(=O)CC(F)(F)F | C[CH]N(C)C(=O)CC(F)(F)F + [H] | 93.4
- acetyl: CCN(C)C(=O)CC(C)=O | C[CH]N(C)C(=O)CC(C)=O + [H] | 93.4
- methoxy: CCN(C)C(=O)COC | C[CH]N(C)C(=O)COC + [H] | 93.4
- carboxy: CCN(C)C(=O)CC(=O)O | C[CH]N(C)C(=O)CC(=O)O + [H] | 93.4
- dimethylamino: CCN(C)C(=O)CN(C)C | C[CH]N(C)C(=O)CN(C)C + [H] | 93.4
- benzyl: CCN(C)C(=O)CCc1ccccc1 | C[CH]N(C)C(=O)CCc1ccccc1 + [H] | 93.6
- cyano: CCN(C)C(=O)CC#N | C[CH]N(C)C(=O)CC#N + [H] | 93.6
- carbamoyl: CCN(C)C(=O)CC(N)=O | C[CH]N(C)C(=O)CC(N)=O + [H] | 93.6
- phenyl: CCN(C)C(=O)Cc1ccccc1 | C[CH]N(C)C(=O)Cc1ccccc1 + [H] | 93.7
- 2-thienyl: CCN(C)C(=O)Cc1cccs1 | C[CH]N(C)C(=O)Cc1cccs1 + [H] | 93.7
- fluoro: CCN(C)C(=O)CF | C[CH]N(C)C(=O)CF + [H] | 93.7
- methylsulfonyl: CCN(C)C(=O)CS(C)(=O)=O | C[CH]N(C)C(=O)CS(C)(=O)=O + [H] | 93.9
- formyl: CCN(C)C(=O)CC=O | C[CH]N(C)C(=O)CC=O + [H] | 94.1
- hydroxy: CCN(C)C(=O)CO | C[CH]N(C)C(=O)CO + [H] | 94.3
- nitro: CCN(C)C(=O)C[N+](=O)[O-] | C[CH]N(C)C(=O)C[N+](=O)[O-] + [H] | 96.0